Calculated reaction thermochemistry (gas phase, 298.15 K, machine-learned potential, ±0.03 eV):

| reaction | type | reaction enthalpy (eV) |
| --- | --- | --- |
| NC=Cc1ccncc1 + C=CC=C (1,3-butadiene) → NC1CC=CCC1c1ccncc1 | Diels-Alder reaction with 1,3-butadiene | -1.464 |
| NC=Cc1ccncc1 + Br (hydrogen bromide) → NC(Br)Cc1ccncc1 | addition of hydrogen bromide to the C=C bond | -0.633 |
| NC=Cc1ccncc1 + ClCl (chlorine) → NC=Cc1ccnc(Cl)c1 + Cl (hydrogen chloride) | chlorination of the aromatic ring | -1.362 |
| NC=Cc1ccncc1 + Cl (hydrogen chloride) → NCC(Cl)c1ccncc1 | addition of hydrogen chloride to the C=C bond | -0.285 |
| NC=Cc1ccncc1 + ClCl (chlorine) → NC=Cc1ccncc1Cl + Cl (hydrogen chloride) | chlorination of the aromatic ring | -1.259 |
| NC=Cc1ccncc1 + O[N+](=O)[O-] (nitric acid) → NC=Cc1ccnc([N+](=O)[O-])c1 + O (water) | nitration of the aromatic ring with nitric acid | -1.308 |
| NC=Cc1ccncc1 + BrBr (bromine) → NC(Br)C(Br)c1ccncc1 | addition of bromine to the C=C bond | -1.033 |
| NC=Cc1ccncc1 + O[N+](=O)[O-] (nitric acid) → NC=Cc1ccncc1[N+](=O)[O-] + O (water) | nitration of the aromatic ring with nitric acid | -1.159 |